# Geometry and vibrations (calculated, gas phase, Å, at the energy minimum)

## CC(=O)[C@@H]1N[C@H]2CCCCC[C@@H]2CO1, C11H19NO2

Frequencies (harmonic, cm-1): 55, 62, 83, 121, 129, 171, 218, 251, 290, 302, 328, 343, 369, 390, 429, 452, 498, 516, 538, 584, 608, 718, 751, 768, 802, 819, 869, 885, 914, 946, 962, 982, 998, 1024, 1029, 1041, 1070, 1085, 1099, 1126, 1142, 1158, 1164, 1177, 1208, 1223, 1231, 1250, 1280, 1289, 1299, 1315, 1322, 1341, 1365, 1372, 1377, 1389, 1395, 1396, 1402, 1403, 1412, 1417, 1465, 1478, 1489, 1492, 1496, 1501, 1509, 1515, 1517, 1784, 2982, 2999, 3009, 3021, 3024, 3028, 3034, 3039, 3051, 3055, 3056, 3063, 3071, 3077, 3084, 3107, 3125, 3164, 3502
Zero-point energy: 775.7 kJ/mol
Entropy at 298.15 K (vibrations below 60 cm^-1 counted as 60): 474.3 J/(mol K)
Rotational constants (GHz): 1.153, 0.486, 0.423

33
CC(=O)[C@@H]1N[C@H]2CCCCC[C@@H]2CO1 C11H19NO2
H -1.7289 -0.3585 -2.7256
H 0.4848 1.2660 2.9698
H 2.8801 -1.3323 0.1907
H 1.5257 2.5783 2.4720
C 0.1202 -2.1665 -1.3074
H 0.9001 -1.0783 1.6033
O 1.1424 -1.0707 -3.1907
C 1.6605 0.8891 1.1851
H -0.2158 -3.1812 -1.5343
C -0.3090 2.4915 1.3638
C 1.0015 -0.4128 0.7370
H 2.1173 -0.4055 -1.1077
H -2.2245 2.0662 0.4970
H 2.5976 0.6264 1.6829
H -2.1747 1.8594 2.2295
C 0.1172 -1.4137 -2.6512
H 0.0229 2.7196 0.3475
C -1.4436 0.1739 1.1503
C -1.6078 1.6840 1.3130
H -1.1903 -0.2785 2.1135
H 1.9409 1.4625 0.2950
C -1.2377 -1.1704 -3.2611
C 1.9266 -1.0846 -0.2722
H -0.3649 0.4324 -0.7058
H -0.5257 3.4542 1.8289
C -0.4020 -0.2785 0.1309
C 0.8488 1.8105 2.0940
N -0.8466 -1.5671 -0.4224
H -1.8773 -2.0449 -3.1548
H -1.1169 -0.9040 -4.3066
H -1.0219 -2.2048 0.3461
O 1.4061 -2.3130 -0.7635
H -2.4050 -0.2484 0.8529

## CC(=O)[C@@H]1N[C@H]2SCC[C@@H]2C[C@@H]1C(C)(C)C, C13H23NOS

Frequencies (harmonic, cm-1): 41, 61, 80, 89, 128, 144, 145, 166, 223, 235, 247, 258, 265, 292, 296, 314, 332, 365, 379, 381, 428, 459, 466, 504, 513, 539, 571, 624, 678, 697, 759, 780, 798, 851, 884, 889, 926, 938, 950, 953, 962, 979, 993, 1012, 1032, 1040, 1046, 1051, 1077, 1112, 1120, 1139, 1150, 1166, 1174, 1208, 1218, 1226, 1261, 1263, 1278, 1292, 1298, 1315, 1333, 1353, 1357, 1378, 1385, 1391, 1400, 1404, 1406, 1415, 1434, 1471, 1484, 1486, 1487, 1490, 1494, 1494, 1501, 1506, 1513, 1518, 1526, 1770, 2962, 2983, 3021, 3026, 3038, 3040, 3041, 3043, 3058, 3068, 3071, 3094, 3095, 3098, 3100, 3101, 3105, 3110, 3118, 3128, 3150, 3165, 3491
Zero-point energy: 910.1 kJ/mol
Entropy at 298.15 K (vibrations below 60 cm^-1 counted as 60): 540.4 J/(mol K)
Rotational constants (GHz): 0.755, 0.344, 0.278

39
CC(=O)[C@@H]1N[C@H]2SCC[C@@H]2C[C@@H]1C(C)(C)C C13H23NOS
H 0.1357 0.3949 4.0219
C 0.9675 -2.3821 -2.4741
C 2.0340 -0.6525 3.8478
H -0.7446 0.1849 -3.0687
C -1.3245 1.1496 -1.1938
H -3.3588 0.6667 -1.6954
C 0.8320 -0.3441 -0.9295
H -0.8604 3.2622 -0.9501
C -0.9213 1.1848 -2.6690
H 0.7587 -1.8436 -3.4003
H -2.3892 -0.7589 -1.3082
C -2.5736 0.2788 -1.0443
C 0.7264 0.0809 1.9438
O -0.6674 -2.2202 -0.7485
H -0.0202 1.7820 -2.8231
H 1.2647 0.0916 -1.8308
S 2.9264 -1.3460 2.4034
H -1.9693 2.6322 0.2726
H -1.7220 1.6323 -3.2588
H 1.3353 0.9946 1.9186
C 1.5400 -1.0138 1.2743
H -0.0042 -1.2686 3.4440
N 1.9842 -0.6811 -0.0657
H -2.5452 2.9310 -1.3632
H 2.0428 -2.3477 -2.3062
H 0.5049 1.5814 -0.2098
C -0.5351 0.3091 1.1283
H 2.0735 -1.3682 4.6645
H 2.5347 0.2621 4.1596
H -1.1381 -0.5995 1.1226
C 0.2585 -1.7009 -1.3348
H -2.9522 0.3028 -0.0227
H 0.6264 -3.4084 -2.5654
H 0.9252 -1.9128 1.2005
C -0.1326 0.6906 -0.3051
C 0.6010 -0.3610 3.3885
C -1.6934 2.5780 -0.7805
H 2.6153 0.1118 -0.0133
H -1.1350 1.1072 1.5705

## CC(=O)[C@@H]1NC[C@@H]([C@@H](F)c2nnoc2S(N)(=O)=O)N1, C8H12FN5O4S

Frequencies (harmonic, cm-1): 34, 49, 51, 78, 96, 105, 115, 126, 150, 150, 195, 216, 279, 291, 300, 340, 358, 373, 397, 413, 436, 502, 511, 529, 540, 567, 598, 630, 652, 681, 713, 728, 749, 766, 804, 831, 873, 882, 940, 949, 982, 999, 1015, 1026, 1048, 1067, 1079, 1104, 1117, 1151, 1172, 1183, 1216, 1224, 1230, 1244, 1291, 1306, 1323, 1344, 1349, 1369, 1385, 1398, 1403, 1440, 1442, 1454, 1467, 1478, 1526, 1531, 1625, 1627, 1770, 3032, 3044, 3053, 3072, 3084, 3118, 3125, 3158, 3169, 3475, 3557, 3591
Zero-point energy: 609.3 kJ/mol
Entropy at 298.15 K (vibrations below 60 cm^-1 counted as 60): 563.6 J/(mol K)
Rotational constants (GHz): 0.535, 0.277, 0.227

31
CC(=O)[C@@H]1NC[C@@H]([C@@H](F)c2nnoc2S(N)(=O)=O)N1 C8H12FN5O4S
C -0.1361 -3.5946 -1.6827
C -0.3198 1.6335 1.8366
O -2.1379 1.3473 -0.5971
H 0.4540 1.4899 -1.4091
N 0.5654 2.1947 2.7382
N 1.1830 -0.1343 -0.6474
S -1.3468 2.5318 -0.6682
C -0.5241 2.5833 0.8892
O -1.9155 3.8023 -0.9296
H 0.3874 -4.4186 -2.1564
H 2.0160 -1.3638 0.8760
C 0.7998 -2.4393 -1.4940
H -1.5347 -0.5945 -0.1620
N -0.7658 -1.2302 -0.0033
N -0.1496 2.2723 -1.7129
C -0.0566 -0.8580 1.2334
H 1.7978 0.3283 1.3375
C 1.3635 -0.4942 0.7736
H -0.0204 -1.7054 1.9180
H -0.3535 -0.7205 -1.9870
O 0.1944 3.6672 1.1794
H 2.0492 -0.3337 -1.1417
C -0.8205 0.2320 2.0109
H -1.8761 0.1860 1.7421
H 0.3434 3.1229 -1.9477
N 0.8767 3.3585 2.3979
C 0.1720 -1.0920 -1.1015
H -0.9969 -3.2920 -2.2786
H -0.5236 -3.8984 -0.7113
F -0.7222 -0.0597 3.3583
O 1.9975 -2.5207 -1.6607

## CC(=O)[C@@H]1NC[C@H]([C@@H](F)c2nnoc2S(N)(=O)=O)N1, C8H12FN5O4S

Frequencies (harmonic, cm-1): 38, 68, 87, 91, 100, 123, 130, 137, 140, 180, 196, 200, 246, 264, 301, 338, 351, 369, 391, 426, 429, 486, 496, 501, 526, 591, 610, 622, 647, 684, 691, 705, 734, 750, 796, 834, 859, 931, 942, 956, 969, 1002, 1007, 1014, 1046, 1060, 1063, 1093, 1121, 1145, 1152, 1177, 1208, 1222, 1238, 1249, 1286, 1299, 1331, 1345, 1363, 1380, 1392, 1408, 1416, 1425, 1433, 1458, 1465, 1480, 1497, 1510, 1607, 1616, 1777, 2951, 3040, 3053, 3070, 3082, 3128, 3128, 3169, 3268, 3494, 3546, 3617
Zero-point energy: 608.7 kJ/mol
Entropy at 298.15 K (vibrations below 60 cm^-1 counted as 60): 556.0 J/(mol K)
Rotational constants (GHz): 0.495, 0.346, 0.279

31
CC(=O)[C@@H]1NC[C@H]([C@@H](F)c2nnoc2S(N)(=O)=O)N1 C8H12FN5O4S
C 2.3553 0.9281 0.5087
N -2.5974 -2.5935 -1.7290
H -0.9884 -1.9640 1.3914
H -0.3349 -1.2393 2.8585
H 1.4611 0.5664 2.3822
C 1.1878 0.3988 1.3287
H -1.5714 0.6604 2.4216
C -2.3015 0.1522 0.5049
C -1.3441 -0.7813 -1.7887
C -2.1100 -0.7593 -0.6633
N -2.8623 -1.9194 -0.7063
H -1.0653 2.1817 -2.2573
N 0.8832 -1.0040 1.1807
O 1.1378 -0.3040 -1.8930
C 3.5164 0.0104 0.2837
N -0.2658 1.6919 -1.8844
H -0.0939 2.0272 1.3866
S -0.0507 0.2310 -2.4745
H -3.1807 -0.2269 1.0272
N -0.0643 1.0968 0.9914
H 4.3452 0.5703 -0.1373
F -2.6074 1.4368 0.0656
O -0.2680 0.2444 -3.8743
C -1.1487 0.2507 1.5016
O -1.6144 -1.8916 -2.4737
H -0.1431 1.7233 -0.8649
H 3.8056 -0.4711 1.2173
O 2.3214 2.0780 0.1324
H 0.8302 -1.2119 0.1881
C -0.4468 -1.1060 1.7834
H 3.2149 -0.7761 -0.4073